Deprotonation enthalpies of CC(=O)C1OC1C(=O)Nc1ccccc1 (calculated, isolated molecules, 298.15 K, machine-learned potential, ±3 kJ/mol)

ion formed: atom; deprotonation enthalpy (kJ/mol)
CC(=O)C1OC1C(=O)[N-]c1ccccc1: N; 1425.3
[CH2-]C(=O)C1OC1C(=O)Nc1ccccc1: C; 1426.6
CC(=O)[C-]1OC1C(=O)Nc1ccccc1: C; 1502.6
CC(=O)C1O[C-]1C(=O)Nc1ccccc1: C; 1525.3